Proton affinities, calculated (gas phase, 298.15 K, ±0.6 kcal/mol)

OCc1c[nH]c(Cc2ccccc2)n1

| ion formed | atom | proton affinity (kcal/mol) |
| --- | --- | --- |
| OCc1c[nH]c(Cc2ccccc2)[nH+]1 | N | 236.9 |

O=C(O)C1NCNC(C(F)F)C1O

| ion formed | atom | proton affinity (kcal/mol) |
| --- | --- | --- |
| O=C(O)C1NC[NH2+]C(C(F)F)C1O | N | 218.1 |
| O=C(O)C1[NH2+]CNC(C(F)F)C1O | N | 217.9 |

C1CC2CNC2CS1

| ion formed | atom | proton affinity (kcal/mol) |
| --- | --- | --- |
| C1CC2C[NH2+]C2CS1 | N | 230.4 |
| C1CC2CNC2C[SH+]1 | S | 210.9 |

CC(=O)Oc1ccc(C)s1

| ion formed | atom | proton affinity (kcal/mol) |
| --- | --- | --- |
| CC(=[OH+])Oc1ccc(C)s1 | O | 199.1 |

O=C(CS)Nc1cccc(F)c1

| ion formed | atom | proton affinity (kcal/mol) |
| --- | --- | --- |
| [OH+]=C(CS)Nc1cccc(F)c1 | O | 207.9 |
| O=C(C[SH2+])Nc1cccc(F)c1 | S | 188.3 |

C=CCc1cc(-c2ccc(F)cc2)no1

| ion formed | atom | proton affinity (kcal/mol) |
| --- | --- | --- |
| C=CCc1cc(-c2ccc(F)cc2)[nH+]o1 | N | 214.9 |